Electron affinities of radicals, computed (gas phase, 298.15 K, from a machine-learned potential, ±2 kJ/mol)

radical: anion, electron affinity (kJ/mol)
[C]#CCC(C)OS(C)(=O)=O: [C-]#CCC(C)OS(C)(=O)=O, 340
C#CCC(C)OS([CH2])(=O)=O: C#CCC(C)OS([CH2-])(=O)=O, 238
C=CC[C](C)C(=O)N=[N+]=[N-]: C=CC[C-](C)C(=O)N=[N+]=[N-], 203
CSC1CCCC([O])C1: CSC1CCCC([O-])C1, 208
C[N]CC1CC1: C[N-]CC1CC1, 74
CC(C)CC#C[CH]C#N: CC(C)CC#C[CH-]C#N, 184
N#C[C]1CC(S)CCC1=O: N#C[C-]1CC(S)CCC1=O, 274
N#CC1CC([S])CCC1=O: N#CC1CC([S-])CCC1=O, 288
N#CC1CC(S)C[CH]C1=O: N#CC1CC(S)C[CH-]C1=O, 236
CC(=O)N[CH]C(=O)C(=O)CCC(=O)O: CC(=O)N[CH-]C(=O)C(=O)CCC(=O)O, 229
CC(=O)NCC(=O)C(=O)[CH]CC(=O)O: CC(=O)NCC(=O)C(=O)[CH-]CC(=O)O, 344
CC(=O)NCC(=O)C(=O)C[CH]C(=O)O: CC(=O)NCC(=O)C(=O)C[CH-]C(=O)O, 253
CC(=O)NCC(=O)C(=O)CCC([O])=O: CC(=O)NCC(=O)C(=O)CCC(=O)[O-], 431
CON=Cc1nc(C(C=C[NH])OC)ns1: CON=Cc1nc(C(C=C[NH-])OC)ns1, 170